**Conformers, computed (gas phase, atoms numbered as in the SMILES, hydrogens last, ±0.4 kJ/mol)**

**CCOC(=O)N1CCC(C(C)C)CC1**

conformer	shape	ΔE (kJ/mol)
1	C1-C2-O3-C4 -81°; C2-O3-C4-O5 -3°; O3-C4-N6-C7 173°; C8-C9-C10-C11 179°	0.00
2	C1-C2-O3-C4 180°; C2-O3-C4-O5 -1°; O3-C4-N6-C7 173°; C8-C9-C10-C11 180°	0.21
3	C1-C2-O3-C4 81°; C2-O3-C4-O5 4°; O3-C4-N6-C7 -171°; C8-C9-C10-C11 67°	0.44
4	C1-C2-O3-C4 -81°; C2-O3-C4-O5 -3°; O3-C4-N6-C7 9°; C8-C9-C10-C11 -57°	0.78
5	C1-C2-O3-C4 -180°; C2-O3-C4-O5 1°; O3-C4-N6-C7 -8°; C8-C9-C10-C11 -68°	1.08

**C[C@H]1CCC[C@@H]1ON=O**

conformer	shape	ΔE (kJ/mol)
1	C5-C6-O7-N8 122°; C6-O7-N8-O9 179°	0.00
2	C5-C6-O7-N8 162°; C6-O7-N8-O9 177°	1.08
3	C5-C6-O7-N8 -59°; C6-O7-N8-O9 -179°	7.37